**Computed bond dissociation enthalpies (isolated molecules, 298.15 K, machine-learned potential, ±0.5 kcal/mol)**

**N=CCCCl**

bond	radicals formed	bond dissociation enthalpy (kcal/mol)
C-C	[CH2]C=N + [CH2]Cl	77.6
C-Cl	[CH2]CC=N + chlorine atom, [Cl]	84.5
C-C	[CH]=N + [CH2]CCl	88.1
C-H	N=C[CH]CCl + hydrogen atom, [H]	88.6
N-H	[N]=CCCCl + hydrogen atom, [H]	89.8
C-H	N=[C]CCCl + hydrogen atom, [H]	96.2
C-H	N=CC[CH]Cl + hydrogen atom, [H]	97.4

**N=CCOC(F)(F)F**

bond	radicals formed	bond dissociation enthalpy (kcal/mol)
C-O	[CH2]C=N + [O]C(F)(F)F	86.2
C-H	N=C[CH]OC(F)(F)F + hydrogen atom, [H]	87.5
C-C	[CH]=N + [CH2]OC(F)(F)F	87.9
N-H	[N]=CCOC(F)(F)F + hydrogen atom, [H]	91.9
C-H	N=[C]COC(F)(F)F + hydrogen atom, [H]	97.6
C-O	N=CC[O] + F[C](F)F	103.9
C-F	N=CCO[C](F)F + fluorine atom, [F]	128.1

**N=CCc1ccco1**

bond	radicals formed	bond dissociation enthalpy (kcal/mol)
C-C	[CH]=N + [CH2]c1ccco1	73.3
C-H	N=C[CH]c1ccco1 + hydrogen atom, [H]	77.5
N-H	[N]=CCc1ccco1 + hydrogen atom, [H]	90.0
C-H	N=[C]Cc1ccco1 + hydrogen atom, [H]	96.8
C-C	[CH2]C=N + [c]1ccco1	101.1
C-H	N=CCc1c[c]co1 + hydrogen atom, [H]	119.9
C-H	N=CCc1cc[c]o1 + hydrogen atom, [H]	119.9
C-H	N=CCc1[c]cco1 + hydrogen atom, [H]	120.0

**N=CCc1cccs1**

bond	radicals formed	bond dissociation enthalpy (kcal/mol)
C-C	[CH]=N + [CH2]c1cccs1	74.1
C-H	N=C[CH]c1cccs1 + hydrogen atom, [H]	80.6
N-H	[N]=CCc1cccs1 + hydrogen atom, [H]	90.4
C-H	N=[C]Cc1cccs1 + hydrogen atom, [H]	97.1
C-C	[CH2]C=N + [c]1cccs1	97.2
C-H	N=CCc1[c]ccs1 + hydrogen atom, [H]	115.5
C-H	N=CCc1c[c]cs1 + hydrogen atom, [H]	115.5
C-H	N=CCc1cc[c]s1 + hydrogen atom, [H]	117.7

**N=CCc1ccncc1**

bond	radicals formed	bond dissociation enthalpy (kcal/mol)
C-C	[CH]=N + [CH2]c1ccncc1	77.5
C-H	N=C[CH]c1ccncc1 + hydrogen atom, [H]	83.0
N-H	[N]=CCc1ccncc1 + hydrogen atom, [H]	90.3
C-C	[CH2]C=N + [c]1ccncc1	91.9
C-H	N=[C]Cc1ccncc1 + hydrogen atom, [H]	96.6
C-H	N=CCc1c[c]ncc1 + hydrogen atom, [H]	107.2
C-H	N=CCc1[c]cncc1 + hydrogen atom, [H]	113.2

**C#CC(CC(F)F)=NO**

bond	radicals formed	bond dissociation enthalpy (kcal/mol)
N-O	C#CC(=[N])CC(F)F + hydroxyl radical, [OH]	65.2
C-C	C#CC([CH2])=NO + F[CH]F	81.7
O-H	C#CC(CC(F)F)=N[O] + hydrogen atom, [H]	85.3
C-H	C#CC([CH]C(F)F)=NO + hydrogen atom, [H]	89.6
C-C	C#C[C]=NO + [CH2]C(F)F	93.8
C-H	C#CC(C[C](F)F)=NO + hydrogen atom, [H]	101.9
C-F	C#CC(C[CH]F)=NO + fluorine atom, [F]	121.0
C-C	[C]#C + ON=[C]CC(F)F	130.5
C-H	[C]#CC(CC(F)F)=NO + hydrogen atom, [H]	132.8

**C#CC(CC=C)=NO**

bond	radicals formed	bond dissociation enthalpy (kcal/mol)
N-O	C#CC(=[N])CC=C + hydroxyl radical, [OH]	64.0
C-H	C#CC([CH]C=C)=NO + hydrogen atom, [H]	77.0
C-C	C#C[C]=NO + allyl radical, [CH2]C=C	78.0
O-H	C#CC(CC=C)=N[O] + hydrogen atom, [H]	84.7
C-C	C#CC([CH2])=NO + vinyl radical, [CH]=C	87.5
C-H	C#CC(C[C]=C)=NO + hydrogen atom, [H]	108.7
C-H	[CH]=CCC(C#C)=NO + hydrogen atom, [H]	111.5
C-C	[C]#C + C=CC[C]=NO	130.3
C-H	[C]#CC(CC=C)=NO + hydrogen atom, [H]	132.3

**C#CC(CF)=NO**

bond	radicals formed	bond dissociation enthalpy (kcal/mol)
N-O	C#CC(=[N])CF + hydroxyl radical, [OH]	65.5
O-H	C#CC(CF)=N[O] + hydrogen atom, [H]	84.8
C-H	C#CC([CH]F)=NO + hydrogen atom, [H]	87.6
C-C	C#C[C]=NO + [CH2]F	91.9
C-F	C#CC([CH2])=NO + fluorine atom, [F]	97.0
C-C	[C]#C + ON=[C]CF	131.2
C-H	[C]#CC(CF)=NO + hydrogen atom, [H]	133.7